C52 fullerenes with a closed shell (±4 kcal/mol), calculated:

cage         pairs of pentagons that share an edge  roundness (shortest over longest axis)  energy above the lowest C52 cage with a closed shell (kcal/mol)
C52 no. 429  7                                      0.88                                    38.0
C52 no. 407  7                                      0.82                                    42.2
C52 no. 130  10                                     0.65                                    110.9
C52 no. 304  10                                     0.69                                    126.4
C52 no. 112  11                                     0.58                                    163.9
C52 no. 180  11                                     0.61                                    159.8
C52 no. 103  12                                     0.59                                    174.9
C52 no. 127  12                                     0.61                                    143.0


Isomers of C56 with a closed shell (machine-learned potential, ±0.17 eV):

cage         pairs of pentagons that share an edge  roundness (shortest over longest axis)  energy above the lowest C56 cage with a closed shell (eV)
C56 no. 797  6                                      0.79                                    1.88
C56 no. 532  7                                      0.86                                    2.58
C56 no. 824  6                                      0.70                                    2.84
C56 no. 811  7                                      0.76                                    3.59
C56 no. 354  8                                      0.72                                    4.41
C56 no. 406  8                                      0.74                                    4.42
C56 no. 344  8                                      0.67                                    4.53
C56 no. 680  8                                      0.68                                    4.66
C56 no. 789  8                                      0.74                                    4.72
C56 no. 414  9                                      0.75                                    4.75
C56 no. 693  8                                      0.70                                    4.93
C56 no. 711  8                                      0.69                                    4.95
C56 no. 235  9                                      0.65                                    5.36
C56 no. 345  9                                      0.68                                    5.43
C56 no. 318  9                                      0.62                                    5.49
C56 no. 118  9                                      0.62                                    5.76
C56 no. 300  11                                     0.62                                    7.41
C56 no. 86   11                                     0.59                                    8.79
C56 no. 81   11                                     0.57                                    8.79
C56 no. 65   13                                     0.56                                    9.08


Isomers of C56 with a closed shell (machine-learned potential, ±17 kJ/mol):

cage         pairs of pentagons that share an edge  roundness (shortest over longest axis)  energy above the lowest C56 cage with a closed shell (kJ/mol)
C56 no. 660  7                                      0.75                                    301
C56 no. 738  9                                      0.78                                    512
C56 no. 337  11                                     0.64                                    674
C56 no. 52   11                                     0.58                                    728


Isomers of C60 with a closed shell (machine-learned potential, ±0.17 eV):

cage	pairs of pentagons that share an edge	roundness (shortest over longest axis)	energy above the lowest C60 cage with a closed shell (eV)
C60 no. 307	10	0.57	10.81
C60 no. 1303	7	0.71	7.47
C60 no. 889	7	0.72	7.23
C60 no. 348	8	0.63	8.58


Isomers of C60 with a closed shell (machine-learned potential, ±17 kJ/mol):

| cage | pairs of pentagons that share an edge | roundness (shortest over longest axis) | energy above the lowest C60 cage with a closed shell (kJ/mol) |
| --- | --- | --- | --- |
| C60 no. 1647 | 6 | 0.79 | 559 |
| C60 no. 582 | 7 | 0.71 | 587 |
| C60 no. 896 | 7 | 0.70 | 624 |
| C60 no. 1214 | 7 | 0.71 | 654 |
| C60 no. 1099 | 8 | 0.89 | 714 |
| C60 no. 616 | 8 | 0.70 | 719 |
| C60 no. 774 | 8 | 0.72 | 720 |
| C60 no. 340 | 8 | 0.62 | 752 |
| C60 no. 1355 | 7 | 0.73 | 755 |
| C60 no. 1398 | 7 | 0.68 | 770 |
| C60 no. 735 | 8 | 0.66 | 819 |
| C60 no. 256 | 9 | 0.67 | 840 |
| C60 no. 516 | 9 | 0.66 | 847 |
| C60 no. 602 | 10 | 0.75 | 893 |
| C60 no. 361 | 9 | 0.58 | 932 |
| C60 no. 738 | 9 | 0.65 | 945 |
| C60 no. 676 | 9 | 0.62 | 1003 |
| C60 no. 511 | 11 | 0.67 | 1012 |
| C60 no. 69 | 11 | 0.57 | 1054 |
| C60 no. 313 | 11 | 0.55 | 1163 |


Isomers of C60 with a closed shell (machine-learned potential, ±4 kcal/mol):

cage          pairs of pentagons that share an edge  roundness (shortest over longest axis)  energy above the lowest C60 cage with a closed shell (kcal/mol)
C60 no. 1790  4                                      0.84                                    91.9
C60 no. 1164  6                                      0.73                                    135.7
C60 no. 1533  6                                      0.75                                    140.7
C60 no. 1466  6                                      0.71                                    150.3
C60 no. 1152  7                                      0.75                                    155.2
C60 no. 768   7                                      0.72                                    163.4
C60 no. 1538  7                                      0.80                                    166.5
C60 no. 544   8                                      0.72                                    169.2
C60 no. 692   8                                      0.68                                    169.5
C60 no. 999   7                                      0.71                                    172.7
C60 no. 983   7                                      0.69                                    175.6
C60 no. 1176  8                                      0.70                                    177.1
C60 no. 1403  7                                      0.70                                    182.5
C60 no. 549   8                                      0.68                                    183.4
C60 no. 1188  8                                      0.67                                    189.1
C60 no. 532   8                                      0.65                                    189.7
C60 no. 1691  8                                      0.75                                    194.0
C60 no. 450   9                                      0.64                                    195.4
C60 no. 884   8                                      0.69                                    196.3
C60 no. 209   9                                      0.63                                    201.8
C60 no. 1406  8                                      0.67                                    212.6
C60 no. 280   11                                     0.75                                    212.6
C60 no. 979   8                                      0.65                                    214.0
C60 no. 75    10                                     0.60                                    218.4
C60 no. 823   9                                      0.66                                    229.5
C60 no. 80    11                                     0.62                                    232.3
C60 no. 333   9                                      0.58                                    236.8
C60 no. 148   10                                     0.57                                    237.8
C60 no. 712   10                                     0.60                                    246.9
C60 no. 120   10                                     0.62                                    247.4